## Bond dissociation enthalpies of O=C1CCCN1F (computed, isolated molecules, 298.15 K, ±0.019 eV)

bond: radicals formed, bond dissociation enthalpy (eV)
C-H: O=C1C[CH]CN1F + hydrogen atom ([H]), 4.310
C-H: O=C1CC[CH]N1F + hydrogen atom ([H]), 4.154
C-H: O=C1[CH]CCN1F + hydrogen atom ([H]), 4.102
F-N: O=C1CCC[N]1 + fluorine atom ([F]), 3.054